# Reaction energies, computed (isolated molecules, 298.15 K, ±0.7 kcal/mol)

reaction: reaction enthalpy (kcal/mol)
NC(O)COP(=O)(O)O + methane, C → CC(N)O + methyl phosphate, COP(=O)(O)O: 10.2
NC(O)COP(=O)(O)O → NC=COP(=O)(O)O + water, O: 15.0
NC(O)COP(=O)(O)O + chlorine, ClCl → NC(O)C(Cl)OP(=O)(O)O + hydrogen chloride, Cl: -26.6
NC(O)COP(=O)(O)O + chlorine, ClCl → NC(O)(Cl)COP(=O)(O)O + hydrogen chloride, Cl: -32.4
O=C(O)C(CO)OP(=O)(O)O → O=CC(OP(=O)(O)O)C(=O)O + hydrogen, [H][H]: 23.0
O=C(O)C(CO)OP(=O)(O)O + chlorine, ClCl → O=C(O)C(OP(=O)(O)O)C(O)Cl + hydrogen chloride, Cl: -30.2
O=C(O)C(CO)OP(=O)(O)O + methylamine, CN → CNC(=O)C(CO)OP(=O)(O)O + water, O: -9.0
O=C(O)C(CO)OP(=O)(O)O + methane, C → CC(OP(=O)(O)O)C(=O)O + methanol, CO: 6.9
O=C(O)C(O)COP(=O)(O)O + methane, C → lactic acid, CC(O)C(=O)O + methyl phosphate, COP(=O)(O)O: 7.0
O=C(O)C(O)COP(=O)(O)O + methanol, CO → COC(=O)C(O)COP(=O)(O)O + water, O: -4.7
O=C(O)C(O)COP(=O)(O)O + chlorine, ClCl → O=C(O)C(O)C(Cl)OP(=O)(O)O + hydrogen chloride, Cl: -28.1
O=C(O)C(O)COP(=O)(O)O + methane, C → acetic acid, CC(=O)O + O=P(O)(O)OCCO: 2.8
O=C(O)CC(CO)OP(=O)(O)O + methanol, CO → COC(=O)CC(CO)OP(=O)(O)O + water, O: -2.7
O=C(O)CC(CO)OP(=O)(O)O + methylamine, CN → CNC(=O)CC(CO)OP(=O)(O)O + water, O: -9.3
O=C(O)CC(CO)OP(=O)(O)O + chlorine, ClCl → O=C(O)C(Cl)C(CO)OP(=O)(O)O + hydrogen chloride, Cl: -21.2
O=C(O)CC(CO)OP(=O)(O)O + methane, C → CCC(CO)OP(=O)(O)O + formic acid, O=CO: 10.8
O=CC(CO)OP(=O)(O)O + hydrogen peroxide, OO → O=C(O)C(CO)OP(=O)(O)O + water, O: -86.9
O=CC(CO)OP(=O)(O)O + hydroxylamine, NO → O=P(O)(O)OC(C=NO)CO + water, O: -11.1
O=CC(CO)OP(=O)(O)O → C=C(C=O)OP(=O)(O)O + water, O: 8.8
O=CC(CO)OP(=O)(O)O + hydrogen cyanide, C#N → N#CC(O)C(CO)OP(=O)(O)O: -13.0
O=CC(O)COP(=O)(O)O + water, O → O=P(O)(O)OCC(O)C(O)O: -7.6
O=CC(O)COP(=O)(O)O → O=CC=COP(=O)(O)O + water, O: 9.7
O=CC(O)COP(=O)(O)O + methylamine, CN → CN=CC(O)COP(=O)(O)O + water, O: -8.2
O=CC(O)COP(=O)(O)O + hydrogen cyanide, C#N → N#CC(O)C(O)COP(=O)(O)O: -21.0
O=P(O)(O)OC(CO)C1CO1 + water, O → phosphoric acid, O=P(O)(O)O + OCC(O)C1CO1: 3.8
O=P(O)(O)OC(CO)C1CO1 + chlorine, ClCl → O=P(O)(O)OC(C(O)Cl)C1CO1 + hydrogen chloride, Cl: -31.0
O=P(O)(O)OC(CO)C1CO1 + chlorine, ClCl → O=P(O)(O)OC(CO)C1OC1Cl + hydrogen chloride, Cl: -27.1
O=P(O)(O)OC(CO)C1CO1 + methane, C → ethanol, CCO + O=P(O)(O)OCC1CO1: 6.8
O=P(O)(O)OC(CO)CCl + water, O → phosphoric acid, O=P(O)(O)O + OCC(O)CCl: 2.7
O=P(O)(O)OC(CO)CCl → O=CC(CCl)OP(=O)(O)O + hydrogen, [H][H]: 21.6
O=P(O)(O)OC(CO)CCl → C=C(CO)OP(=O)(O)O + hydrogen chloride, Cl: 14.6
O=P(O)(O)OC(CO)CCl + chlorine, ClCl → O=P(O)(O)OC(CCl)C(O)Cl + hydrogen chloride, Cl: -30.4